Calculated tautomeric equilibria (gas phase, 298.15 K, ±0.4 to 1 kcal/mol):

tautomer A: tautomer B; ΔH (A to B) (kcal/mol); ΔG (A to B) (kcal/mol)
C=C(O)C(=C)c1cocc1OCC(Cn1cnnn1)OC(F)(F)F: C=C(C(C)=O)c1cocc1OCC(Cn1cnnn1)OC(F)(F)F; -12.9; -14.5
C=C(C(=N)O)C1CCC1: C=C(C(N)=O)C1CCC1; -10.6; -11.2
C=C(C)c1cc(COc2ccc3cc[nH]c3c2)c(C(=C)O)cc1Cl: C=C(C)c1cc(COc2ccc3cc[nH]c3c2)c(C(C)=O)cc1Cl; -11.9; -12.4
C=C(C)c1nnc(N)[nH]1: C=C(C)c1n[nH]c(N)n1; -6.3; -6.2
CC(C)=C1N=NC(=N)N1: C=C(C)c1n[nH]c(N)n1; -21.9; -21.0
C=C(C)c1nc(=N)[nH][nH]1: C=C(C)c1n[nH]c(N)n1; -21.9; -22.2
CC(C)=C1N=NC(N)=N1: C=C(C)c1n[nH]c(N)n1; -12.4; -12.2
C=C(C=O)C(=NO)c1nnc[nH]1: C=C(C=O)C(=NO)c1nc[nH]n1; -0.8; -1.5
C=C(C=O)C(N=O)c1nc[nH]n1: C=C(C=O)C(=NO)c1nc[nH]n1; -17.0; -16.1
C=C(C=O)C(=NO)c1ncn[nH]1: C=C(C=O)C(=NO)c1nc[nH]n1; 3.2; 2.6
C=C(C=O)C(NO)=C1N=CN=N1: C=C(C=O)C(=NO)c1nc[nH]n1; -8.6; -9.6